**Acidities, computed (gas phase, 298.15 K, ±2 kJ/mol)**

N#CC1C=C1:

ion formed: atom | deprotonation enthalpy (kJ/mol)
N#C[C-]1C=C1: C | 1618.3

N#CCC1=CC1C1CCC1:

N#C[CH-]C1=CC1C1CCC1: C | 1446.8

N#CCC1=CC1c1ccc(F)cc1:

N#C[CH-]C1=CC1c1ccc(F)cc1: C | 1423.2